**Computed bond dissociation enthalpies (isolated molecules, 298.15 K, some bonds left out, ±0.5 kcal/mol)**

**C=Cc1cnccc1C#N**

bond: radicals formed; bond dissociation enthalpy (kcal/mol)
C-C: vinyl radical, [CH]=C + N#Cc1[c]cncc1; 118.3
C-C: C=Cc1[c]ccnc1 + [C]#N; 130.6
C-H: [CH]=Cc1cnccc1C#N + hydrogen atom, [H]; 111.0
C-H: C=[C]c1cnccc1C#N + hydrogen atom, [H]; 102.3
C-H: C=Cc1[c]nccc1C#N + hydrogen atom, [H]; 106.4
C-H: C=Cc1cn[c]cc1C#N + hydrogen atom, [H]; 108.6
C-H: C=Cc1cnc[c]c1C#N + hydrogen atom, [H]; 114.8

**C=Cc1cnccc1C(=O)O**

C-C: vinyl radical, [CH]=C + O=C(O)c1[c]cncc1; 114.9
C-C: C=Cc1[c]ccnc1 + O=[C]O; 101.4
C-H: [CH]=Cc1cnccc1C(=O)O + hydrogen atom, [H]; 111.0
C-H: C=[C]c1cnccc1C(=O)O + hydrogen atom, [H]; 101.2
C-H: C=Cc1[c]nccc1C(=O)O + hydrogen atom, [H]; 106.6
C-H: C=Cc1cn[c]cc1C(=O)O + hydrogen atom, [H]; 108.3
C-H: C=Cc1cnc[c]c1C(=O)O + hydrogen atom, [H]; 113.9
O-H: C=Cc1cnccc1C([O])=O + hydrogen atom, [H]; 109.2

**C=Cc1cnccc1C(N)=O**

C-C: vinyl radical, [CH]=C + NC(=O)c1[c]cncc1; 113.0
C-C: C=Cc1[c]ccnc1 + N[C]=O; 96.8
C-H: [CH]=Cc1cnccc1C(N)=O + hydrogen atom, [H]; 111.7
C-H: C=[C]c1cnccc1C(N)=O + hydrogen atom, [H]; 101.1
C-H: C=Cc1[c]nccc1C(N)=O + hydrogen atom, [H]; 106.7
C-H: C=Cc1cn[c]cc1C(N)=O + hydrogen atom, [H]; 108.1
C-H: C=Cc1cnc[c]c1C(N)=O + hydrogen atom, [H]; 112.3
N-H: C=Cc1cnccc1C([NH])=O + hydrogen atom, [H]; 111.9

**C=Cc1cnccc1C1CC1**

C-C: vinyl radical, [CH]=C + [c]1cnccc1C1CC1; 114.2
C-C: C=Cc1[c]ccnc1 + [CH]1CC1; 110.9
C-H: [CH]=Cc1cnccc1C1CC1 + hydrogen atom, [H]; 111.2
C-H: C=[C]c1cnccc1C1CC1 + hydrogen atom, [H]; 102.0
C-H: C=Cc1[c]nccc1C1CC1 + hydrogen atom, [H]; 106.3
C-H: C=Cc1cn[c]cc1C1CC1 + hydrogen atom, [H]; 107.5
C-H: C=Cc1cnc[c]c1C1CC1 + hydrogen atom, [H]; 112.4
C-H: C=Cc1cnccc1[C]1CC1 + hydrogen atom, [H]; 97.3
C-H: C=Cc1cnccc1C1[CH]C1 + hydrogen atom, [H]; 108.6

**C=Cc1cnccc1C=O**

C-C: vinyl radical, [CH]=C + O=Cc1[c]cncc1; 116.6
C-C: C=Cc1[c]ccnc1 + formyl radical, [CH]=O; 94.1
C-H: [CH]=Cc1cnccc1C=O + hydrogen atom, [H]; 110.8
C-H: C=[C]c1cnccc1C=O + hydrogen atom, [H]; 100.6
C-H: C=Cc1[c]nccc1C=O + hydrogen atom, [H]; 106.5
C-H: C=Cc1cn[c]cc1C=O + hydrogen atom, [H]; 108.1
C-H: C=Cc1cnc[c]c1C=O + hydrogen atom, [H]; 113.6

**C=Cc1cnccc1CC**

C-C: vinyl radical, [CH]=C + CCc1[c]cncc1; 115.1
C-C: C=Cc1[c]ccnc1 + ethyl radical, [CH2]C; 100.7
C-C: [CH2]c1ccncc1C=C + methyl radical, [CH3]; 78.2
C-H: [CH]=Cc1cnccc1CC + hydrogen atom, [H]; 110.4
C-H: C=[C]c1cnccc1CC + hydrogen atom, [H]; 101.4
C-H: C=Cc1[c]nccc1CC + hydrogen atom, [H]; 106.0
C-H: C=Cc1cn[c]cc1CC + hydrogen atom, [H]; 107.5
C-H: C=Cc1cnc[c]c1CC + hydrogen atom, [H]; 112.9
C-H: C=Cc1cnccc1[CH]C + hydrogen atom, [H]; 87.8
C-H: [CH2]Cc1ccncc1C=C + hydrogen atom, [H]; 102.0

**C=Cc1cnccc1CN**

C-C: vinyl radical, [CH]=C + NCc1[c]cncc1; 115.3
C-C: C=Cc1[c]ccnc1 + [CH2]N; 93.8
C-N: [CH2]c1ccncc1C=C + amino radical, [NH2]; 73.9
C-H: [CH]=Cc1cnccc1CN + hydrogen atom, [H]; 111.1
C-H: C=[C]c1cnccc1CN + hydrogen atom, [H]; 101.5
C-H: C=Cc1[c]nccc1CN + hydrogen atom, [H]; 106.5
C-H: C=Cc1cn[c]cc1CN + hydrogen atom, [H]; 107.5
C-H: C=Cc1cnc[c]c1CN + hydrogen atom, [H]; 112.9
C-H: C=Cc1cnccc1[CH]N + hydrogen atom, [H]; 79.3
N-H: C=Cc1cnccc1C[NH] + hydrogen atom, [H]; 100.8

**C=Cc1cnccc1Cl**

C-C: vinyl radical, [CH]=C + Clc1[c]cncc1; 117.6
C-Cl: C=Cc1[c]ccnc1 + chlorine atom, [Cl]; 95.0
C-H: [CH]=Cc1cnccc1Cl + hydrogen atom, [H]; 111.1
C-H: C=[C]c1cnccc1Cl + hydrogen atom, [H]; 102.9
C-H: C=Cc1[c]nccc1Cl + hydrogen atom, [H]; 106.2
C-H: C=Cc1cn[c]cc1Cl + hydrogen atom, [H]; 108.0
C-H: C=Cc1cnc[c]c1Cl + hydrogen atom, [H]; 114.8